## Bond lengths and angles, computed (isolated molecules, atoms numbered as in the SMILES, hydrogens last)

### CNC(=O)[C@@]1(C)[C@@H]([N+](=O)[O-])[C@@H](OC(F)(F)F)C[C@@H]1S(C)(=O)=O

bond: length (Å)
C1-N2: 1.450
N2-C3: 1.344
C3=O4: 1.221
C3-C5: 1.533
C5-C6: 1.542
C5-C7: 1.534
C7-N8: 1.502
N8=O9: 1.212
N8-O10: 1.226
C7-C11: 1.531
C11-O12: 1.426
O12-C13: 1.346
C13-F14: 1.335
C13-F15: 1.315
C13-F16: 1.338
C11-C17: 1.523
C17-C18: 1.542
C18-S19: 1.787
S19-C20: 1.766
S19=O21: 1.442
S19=O22: 1.434
C18-C5: 1.565
C1-H23: 1.089
C1-H24: 1.087
C1-H25: 1.086
N2-H26: 1.010
C6-H27: 1.089
C6-H28: 1.087
C6-H29: 1.088
C7-H30: 1.083
C11-H31: 1.089
C17-H32: 1.087
C17-H33: 1.088
C18-H34: 1.089
C20-H35: 1.088
C20-H36: 1.086
C20-H37: 1.086

angle: value (degrees)
C1-N2-C3: 119.4
N2-C3-O4: 123.5
N2-C3-C5: 116.9
O4-C3-C5: 119.5
C3-C5-C6: 106.5
C3-C5-C7: 109.4
C3-C5-C18: 115.3
C6-C5-C7: 107.3
C6-C5-C18: 114.8
C7-C5-C18: 103.2
C5-C7-N8: 113.1
C5-C7-C11: 103.1
N8-C7-C11: 107.8
C7-N8-O9: 116.9

### CNC(=O)[C@@]1(C)[C@@H]([N+](=O)[O-])[C@H](OC(F)(F)F)C[C@@H]1S(C)(=O)=O

bond: length (Å)
C1-N2: 1.450
N2-C3: 1.342
C3=O4: 1.223
C3-C5: 1.534
C5-C6: 1.541
C5-C7: 1.537
C7-N8: 1.504
N8=O9: 1.213
N8-O10: 1.227
C7-C11: 1.534
C11-O12: 1.436
O12-C13: 1.345
C13-F14: 1.317
C13-F15: 1.336
C13-F16: 1.336
C11-C17: 1.530
C17-C18: 1.544
C18-S19: 1.791
S19-C20: 1.766
S19=O21: 1.443
S19=O22: 1.432
C18-C5: 1.558
C1-H23: 1.086
C1-H24: 1.086
C1-H25: 1.089
N2-H26: 1.010
C6-H27: 1.086
C6-H28: 1.088
C6-H29: 1.089
C7-H30: 1.083
C11-H31: 1.089
C17-H32: 1.087
C17-H33: 1.089
C18-H34: 1.089
C20-H35: 1.088
C20-H36: 1.086
C20-H37: 1.086

angle: value (degrees)
C1-N2-C3: 119.6
N2-C3-O4: 123.4
N2-C3-C5: 117.4
O4-C3-C5: 119.1
C3-C5-C6: 106.7
C3-C5-C7: 108.6
C3-C5-C18: 116.1
C6-C5-C7: 107.9
C6-C5-C18: 114.2
C7-C5-C18: 103.0
C5-C7-N8: 112.8
C5-C7-C11: 106.0
N8-C7-C11: 105.2
C7-N8-O9: 117.2

### CNC(=O)[C@@]1([N+](=O)[O-])CC[C@@H]2CC[C@@]21[C@](O)(B(O)O)c1cnco1

bond: length (Å)
C1-N2: 1.449
N2-C3: 1.347
C3=O4: 1.215
C3-C5: 1.552
C5-N6: 1.522
N6=O7: 1.228
N6-O8: 1.215
C5-C9: 1.533
C9-C10: 1.524
C10-C11: 1.524
C11-C12: 1.543
C12-C13: 1.543
C13-C14: 1.566
C14-C15: 1.543
C15-O16: 1.439
C15-B17: 1.608
B17-O18: 1.357
B17-O19: 1.356
C15-C20: 1.508
C20:C21: 1.355
C21:N22: 1.391
N22:C23: 1.288
C23:O24: 1.351
C14-C5: 1.552
O24:C20: 1.371
C14-C11: 1.574
C1-H25: 1.086
C1-H26: 1.085
C1-H27: 1.090
N2-H28: 1.010
C9-H29: 1.084
C9-H30: 1.090
C10-H31: 1.089
C10-H32: 1.090
C11-H33: 1.085
C12-H34: 1.089
C12-H35: 1.088
C13-H36: 1.086
C13-H37: 1.087
O16-H38: 0.964
O18-H39: 0.962
O19-H40: 0.961
C21-H41: 1.075
C23-H42: 1.075

angle: value (degrees)
C1-N2-C3: 121.0
N2-C3-O4: 124.0
N2-C3-C5: 114.9
O4-C3-C5: 121.2
C3-C5-N6: 105.0
C3-C5-C9: 109.6
C3-C5-C14: 116.7
N6-C5-C9: 109.0
N6-C5-C14: 112.2
C9-C5-C14: 104.3
C5-N6-O7: 119.3
C5-N6-O8: 116.6
O7-N6-O8: 124.1
C5-C9-C10: 103.2

### CNC(=O)[C@@H]1C[C@@]2(F)C[C@@H](CN)C[C@]2(Cl)[C@@](Br)(C(C)=O)C1

bond: length (Å)
C1-N2: 1.447
N2-C3: 1.353
C3=O4: 1.220
C3-C5: 1.521
C5-C6: 1.530
C6-C7: 1.516
C7-F8: 1.411
C7-C9: 1.515
C9-C10: 1.543
C10-C11: 1.521
C11-N12: 1.460
C10-C13: 1.549
C13-C14: 1.527
C14-Cl15: 1.827
C14-C16: 1.558
C16-Br17: 1.972
C16-C18: 1.545
C18-C19: 1.507
C18=O20: 1.209
C16-C21: 1.529
C21-C5: 1.534
C14-C7: 1.541
C1-H22: 1.086
C1-H23: 1.088
C1-H24: 1.089
N2-H25: 1.004
C5-H26: 1.091
C6-H27: 1.089
C6-H28: 1.090
C9-H29: 1.090
C9-H30: 1.088
C10-H31: 1.091
C11-H32: 1.091
C11-H33: 1.097
N12-H34: 1.012
N12-H35: 1.011
C13-H36: 1.086
C13-H37: 1.087
C19-H38: 1.085
C19-H39: 1.087
C19-H40: 1.089
C21-H41: 1.087
C21-H42: 1.087

angle: value (degrees)
C1-N2-C3: 120.8
N2-C3-O4: 122.4
N2-C3-C5: 114.1
O4-C3-C5: 123.5
C3-C5-C6: 111.7
C3-C5-C21: 109.0
C6-C5-C21: 110.1
C5-C6-C7: 111.7
C6-C7-F8: 108.3
C6-C7-C9: 118.4
C6-C7-C14: 115.2
F8-C7-C9: 105.9
F8-C7-C14: 103.6
C9-C7-C14: 104.1